Calculated vibrations (gas phase, harmonic)

O=C/C(CBr)=N\O, C3H4BrNO2

Frequencies (harmonic, cm-1): 63, 99, 134, 254, 293, 298, 398, 496, 548, 643, 663, 820, 896, 1007, 1016, 1158, 1247, 1317, 1392, 1426, 1470, 1671, 1744, 3052, 3124, 3203, 3840
Zero-point energy: 193.0 kJ/mol
Entropy at 298.15 K (vibrations below 60 cm^-1 counted as 60): 374.2 J/(mol K)
Rotational constants (GHz): 2.914, 0.995, 0.812

CS[C@H](C[N+](=O)[O-])c1cc[nH]c1, C7H10N2O2S

Frequencies (harmonic, cm-1): 49, 54, 62, 92, 94, 150, 182, 195, 240, 275, 382, 413, 482, 494, 604, 638, 646, 691, 714, 721, 737, 796, 834, 866, 906, 931, 947, 979, 984, 1032, 1074, 1095, 1108, 1167, 1213, 1228, 1272, 1304, 1346, 1355, 1375, 1410, 1427, 1474, 1478, 1481, 1489, 1533, 1608, 1613, 3046, 3077, 3105, 3136, 3147, 3176, 3251, 3262, 3277, 3694
Zero-point energy: 451.1 kJ/mol
Entropy at 298.15 K (vibrations below 60 cm^-1 counted as 60): 465.7 J/(mol K)
Rotational constants (GHz): 0.903, 0.756, 0.503